# Proton affinities of CC(C)c1cnsc1 (computed, gas phase, 298.15 K, ±1.9 kJ/mol)

ion formed,atom,proton affinity (kJ/mol)
CC(C)c1c[nH+]sc1,N,899